# Bonds broken and formed, calculated (isolated molecules, 298.15 K, bond dissociation enthalpies in kJ/mol, from a machine-learned potential, ±2 kJ/mol)

CC(=O)CC(=N)OCOC(C)=O + N (ammonia) → CC(=O)ON + COC(=N)CC(C)=O: ΔH 173 kJ/mol
  broken: O-C in CC(=O)CC(=N)OCOC(C)=O 377, N-H in N (ammonia) 449
  formed: O-N in CC(=O)ON 238, C-H in COC(=N)CC(C)=O 415